Conformers of CC[C@@](F)(S)Oc1cc(C)ccc1O (computed, gas phase, atoms numbered as in the SMILES, hydrogens last, ±0.1 kcal/mol)

conformer  shape                                                                                            energy above the lowest (kcal/mol)
1          C1-C2-C3-F4 176°; C2-C3-S5-H20 -180°; C2-C3-O6-C7 -174°; C3-O6-C7-C8 -70°; C12-C13-O14-H27 176°  0.00
2          C1-C2-C3-F4 59°; C2-C3-S5-H20 180°; C2-C3-O6-C7 -169°; C3-O6-C7-C8 99°; C12-C13-O14-H27 -167°    0.68
3          C1-C2-C3-F4 178°; C2-C3-S5-H20 -51°; C2-C3-O6-C7 -164°; C3-O6-C7-C8 100°; C12-C13-O14-H27 -167°  0.88
4          C1-C2-C3-F4 176°; C2-C3-S5-H20 177°; C2-C3-O6-C7 45°; C3-O6-C7-C8 53°; C12-C13-O14-H27 177°      1.07
5          C1-C2-C3-F4 -58°; C2-C3-S5-H20 -57°; C2-C3-O6-C7 -165°; C3-O6-C7-C8 100°; C12-C13-O14-H27 -167°  1.44